## Computed acidities of O=C1C=CC=CC1c1cccs1 (gas phase, 298.15 K, ±2 kJ/mol)

| ion formed | atom | deprotonation enthalpy (kJ/mol) |
| --- | --- | --- |
| O=c1cccc[c-]1-c1cccs1 | C | 1319 |